Relaxed molecules, computed positions (Å). Atoms in no particular order

Positions:
H1 0.336 3.130 -0.627
C2 -1.977 -0.859 -0.741
H3 -0.041 -1.475 1.106
C4 -0.763 1.293 -0.697
C5 1.076 0.349 1.137
C6 0.266 2.115 -0.257
H7 3.286 2.174 0.771
H8 -2.865 -2.647 -1.336
H9 1.779 -0.021 1.873
H10 2.377 2.548 2.229
C11 2.326 2.535 1.140
H12 2.196 3.559 0.794
H13 -1.489 1.673 -1.405
H14 -2.906 -0.332 -0.931
F15 -0.688 -3.666 0.361
C16 -1.952 -2.174 -0.998
H17 0.171 -2.470 -1.009
H18 -0.774 -3.840 -1.633
C19 0.055 -0.481 0.696
C20 1.205 1.656 0.664
C21 -0.875 -0.023 -0.246
C22 -0.746 -3.044 -0.892

SMILES: Cc1ccc(/C=C\CF)cc1


Positions:
H1 1.621 0.879 0.168
H2 -1.433 -2.059 0.256
C3 -0.915 2.412 1.100
C4 0.719 0.495 0.637
C5 -1.445 1.628 3.596
H6 -1.656 1.320 4.589
C7 -0.562 1.225 0.195
H8 -1.068 -1.197 1.749
H9 1.142 -1.634 0.844
N10 0.647 -1.224 -1.130
H11 -1.783 2.937 0.699
H12 2.552 -2.483 -3.317
O13 2.897 -1.079 -1.063
H14 -0.153 -1.479 -1.680
H15 -0.088 3.125 1.110
C16 -0.995 -1.147 0.663
C17 0.474 -0.972 0.294
H18 0.924 -1.825 -3.587
H19 0.836 0.577 1.720
C20 -1.667 0.138 0.156
C21 1.878 -1.287 -1.699
H22 -2.524 0.409 0.772
H23 -2.032 0.009 -0.864
H24 2.352 -0.781 -3.705
H25 -0.418 1.627 -0.807
C26 1.909 -1.618 -3.172
C27 -1.207 2.002 2.475

SMILES: C#CC[C@@H]1CC[C@@H](NC(C)=O)C1